## Calculated deprotonation enthalpies of CC(=O)Cc1cc(B(O)O)no1 (isolated molecules, 298.15 K, machine-learned potential, ±0.02 eV)

| ion formed | atom | deprotonation enthalpy (eV) |
| --- | --- | --- |
| CC(=O)[CH-]c1cc(B(O)O)no1 | C | 14.603 |
| CC(=O)Cc1cc(B([O-])O)no1 | O | 15.149 |
| [CH2-]C(=O)Cc1cc(B(O)O)no1 | C | 15.382 |